**Calculated tautomeric equilibria (gas phase, 298.15 K, ±0.5 kcal/mol)**

| tautomer A | tautomer B | ΔH (A to B) (kcal/mol) | ΔG (A to B) (kcal/mol) | B at equilibrium (%) |
| --- | --- | --- | --- | --- |
| C=Cc1cnc(Cc2ccccc2)cn1 | C=CC1=CNC(=Cc2ccccc2)C=N1 | 15.3 | 15.4 | <1 |
| C=Cc1cnc(NC(C)=O)cn1 | C=C(O)N=C1C=NC(=CC)C=N1 | 36.0 | 37.0 | <1 |
| C=Cc1cnc(NC(C)=O)cn1 | C=Cc1cnc(N=C(C)O)cn1 | 5.6 | 6.6 | <1 |
| C=Cc1cnc(NC(C)=O)cn1 | C=Cc1cnc(NC(=C)O)cn1 | 21.5 | 22.4 | <1 |
| C=Cc1cnc(NC(C)=O)cn1 | CC=C1C=NC(=NC(C)=O)C=N1 | 23.0 | 22.8 | <1 |
| C=Cc1cnc(OC(C)=O)cn1 | C=Cc1cnc(OC(=C)O)cn1 | 21.4 | 22.5 | <1 |